# Calculated interaction energies of O=C(O)CCO and C#N, O···H (isolated molecules, molecules kept rigid in the shapes that they have in contact, zero with the same shapes far apart, from a machine-learned potential, ±0.4 kJ/mol)

distance (Å): interaction energy (kJ/mol)
1.58: -11
1.78: -24
1.98: -26
2.18: -25
2.38: -22
2.68: -17
2.98: -13
3.48: -9
3.98: -6
4.98: -3
5.98: -2
7.98: -1